Conformers, calculated (isolated molecules, atoms numbered as in the SMILES, hydrogens last, machine-learned potential, ±0.1 kcal/mol)

**NS(=O)(=O)c1cccc2ncncc12**

conformer: shape | energy above the lowest (kcal/mol)
1: H15-N1-S2-O3 -20°; N1-S2-C5-C6 -115° | 0.00
2: H15-N1-S2-O3 178°; N1-S2-C5-C6 -109° | 0.56
3: H15-N1-S2-O3 -129°; N1-S2-C5-C6 0° | 1.08

**NS(=O)(=O)c1cccc2nncnc12**

1: H15-N1-S2-O3 -42°; N1-S2-C5-C6 -131° | 0.00
2: H15-N1-S2-O3 22°; N1-S2-C5-C6 -126° | 0.91
3: H15-N1-S2-O3 -4°; N1-S2-C5-C6 0° | 4.43

**NS(=O)(=O)c1ccccc1**

1: H11-N1-S2-O3 180°; N1-S2-C5-C6 -91° | 0.00
2: H11-N1-S2-O3 -2°; N1-S2-C5-C6 -90° | 0.01

**NS(=O)(=O)c1ccccc1C(=O)Oc1cnncn1**

1: H20-N1-S2-O3 174°; N1-S2-C5-C6 109°; C9-C10-C11-O12 -125°; C10-C11-O13-C14 172°; C11-O13-C14-C15 -58°; hydrogen bond N1-H···O12 2.09 Å | 0.00
2: H20-N1-S2-O3 146°; N1-S2-C5-C6 -100°; C9-C10-C11-O12 -45°; C10-C11-O13-C14 165°; C11-O13-C14-C15 35°; hydrogen bond N1-H···N19 2.16 Å | 0.76
3: H20-N1-S2-O3 106°; N1-S2-C5-C6 109°; C9-C10-C11-O12 -143°; C10-C11-O13-C14 -175°; C11-O13-C14-C15 51°; hydrogen bond N1-H···O12 2.17 Å | 2.90

**NS(=O)(=O)c1ccccc1C(F)(F)F**

1: H15-N1-S2-O3 -43°; N1-S2-C5-C6 -105°; C9-C10-C11-F12 -102° | 0.00
2: H15-N1-S2-O3 -118°; N1-S2-C5-C6 -106°; C9-C10-C11-F12 19° | 0.13
3: H15-N1-S2-O3 -4°; N1-S2-C5-C6 135°; C9-C10-C11-F12 27° | 1.15
4: H15-N1-S2-O3 10°; N1-S2-C5-C6 -20°; C9-C10-C11-F12 -19° | 2.93

**NS(=O)(=O)c1ccccc1[C@H](O)c1ccccc1**

1: H19-N1-S2-O3 -112°; N1-S2-C5-C6 -100°; C9-C10-C11-O12 -108°; C10-C11-O12-H26 -61°; C10-C11-C13-C14 -49°; hydrogen bond O12-H···O3 1.84 Å | 0.00
2: H19-N1-S2-O3 60°; N1-S2-C5-C6 -103°; C9-C10-C11-O12 114°; C10-C11-O12-H26 170°; C10-C11-C13-C14 -90°; hydrogen bond N1-H···O12 2.02 Å | 0.21
3: H19-N1-S2-O3 42°; N1-S2-C5-C6 112°; C9-C10-C11-O12 -159°; C10-C11-O12-H26 -80°; C10-C11-C13-C14 -132°; hydrogen bond N1-H···O12 2.04 Å; hydrogen bond O12-H···O4 1.98 Å | 0.49
4: H19-N1-S2-O3 -125°; N1-S2-C5-C6 -8°; C9-C10-C11-O12 91°; C10-C11-O12-H26 71°; C10-C11-C13-C14 108°; hydrogen bond O12-H···O3 2.02 Å | 1.65